Bonds broken and formed, calculated (isolated molecules, 298.15 K, bond dissociation enthalpies in kcal/mol, ±0.7 kcal/mol)

CC1NC(NCO)C(NC(=O)c2ccccc2S(C)(=O)=O)CO1 + water, O -> CS(=O)(=O)c1ccccc1C(=O)O + CC1NC(NCO)C(N)CO1; broken C-N in CC1NC(NCO)C(NC(=O)c2ccccc2S(C)(=O)=O)CO1 101.6, O-H in water, O 118.6; formed C-O in CS(=O)(=O)c1ccccc1C(=O)O 108.0, N-H in CC1NC(NCO)C(N)CO1 103.5; ΔH 220.2 - 211.5 = 8.7 kcal/mol

CCC1CCCC(F)C1 + chlorine, ClCl -> hydrogen chloride, Cl + CCC1CCC(Cl)C(F)C1; broken H-C in CCC1CCCC(F)C1 100.2, Cl-Cl in chlorine, ClCl 57.8; formed H-Cl in hydrogen chloride, Cl 103.0, C-Cl in CCC1CCC(Cl)C(F)C1 85.1; ΔH 158.0 - 188.1 = -30.1 kcal/mol